Calculated isomers of C20H36N2 (isolated molecules, 298.15 K, from a machine-learned potential, ±1.3 kJ/mol)

{"isomer": "C1C[C@H]2CCCN(CCC[C@@H]3CC[C@H]4CCC[C@H]4N3)C[C@H]2C1", "enthalpy_above_the_lowest_of_these_kj_per_mol": 21.8}
{"isomer": "C1C[C@H]2CCCN(CCC[C@H]3CC[C@@H]4CCC[C@@H]4N3)C[C@H]2C1", "enthalpy_above_the_lowest_of_these_kj_per_mol": 16.9}
{"isomer": "C1C[C@H]2CCCN(CCC[C@H]3CC[C@@H]4CCC[C@H]4N3)C[C@H]2C1", "enthalpy_above_the_lowest_of_these_kj_per_mol": 9.7}
{"isomer": "C1C[C@H]2CCCN(CCC[C@@H]3CC[C@H]4CCC[C@@H]4N3)C[C@H]2C1", "enthalpy_above_the_lowest_of_these_kj_per_mol": 0.0}